## Geometry, computed (isolated molecules, Å, at the energy minimum)

22
C7H10F3NO
O -1.92 0.17 -0.54
F -1.91 1.96 1.81
C -0.16 1.45 0.31
F -0.14 1.08 2.64
H 1.10 -0.51 -2.14
C -0.68 0.08 -0.05
C 1.26 -1.09 0.58
C -0.59 1.90 1.69
C 2.10 -0.64 -1.76
H -1.97 -1.58 -1.65
H 0.92 1.48 0.27
C -2.54 -1.07 -0.88
H -0.56 2.17 -0.40
H 1.43 -0.35 1.37
H 2.92 -0.53 -2.45
H -2.60 -1.72 -0.01
H 3.34 -1.06 -0.13
F -0.10 3.12 1.95
H 1.39 -2.06 1.05
N -0.09 -1.04 0.05
H -3.53 -0.81 -1.24
C 2.32 -0.93 -0.48

Structure: C=CC/N=C(\CC(F)(F)F)OC